Computed electron affinities of radicals (gas phase, 298.15 K, ±0.7 kcal/mol)

radical,anion,electron affinity (kcal/mol)
O=C([CH]c1ccccc1)c1ccncn1,O=C([CH-]c1ccccc1)c1ccncn1,58.0
O=C([CH]c1ccccc1SC(CCO)c1cnc[nH]1)c1cnns1,O=C([CH-]c1ccccc1SC(CCO)c1cnc[nH]1)c1cnns1,77.3
O=C(Cc1ccccc1SC(CCO)C1=CN=C[N]1)c1cnns1,O=C(Cc1ccccc1SC(CCO)c1cnc[n-]1)c1cnns1,80.8
O=C([CH]c1ccccn1)C1CCCC2CCCC21,O=C([CH-]c1ccccn1)C1CCCC2CCCC21,53.1
O=C(Cc1ccccn1)[C]1CCCC2CCCC12,O=C(Cc1ccccn1)[C-]1CCCC2CCCC12,40.4
O=C([CH]c1ccccn1)c1ccc2[nH]nnc2n1,O=C([CH-]c1ccccn1)c1ccc2[nH]nnc2n1,59.5
O=C(Cc1ccccn1)c1ccc2c(n1)N=N[N]2,O=C(Cc1ccccn1)c1ccc2[n-]nnc2n1,97.9